## Proton affinities, calculated (isolated molecules, 298.15 K, machine-learned potential, ±1.8 kJ/mol)

### CSCC=NCF

{"ion_formed": "CSCC=[NH+]CF", "atom": "N", "proton_affinity_kj_per_mol": 889}
{"ion_formed": "C[SH+]CC=NCF", "atom": "S", "proton_affinity_kj_per_mol": 852}

### CSCC=NCOC(C)=O

{"ion_formed": "CSCC=[NH+]COC(C)=O", "atom": "N", "proton_affinity_kj_per_mol": 937}
{"ion_formed": "CSCC=NCOC(C)=[OH+]", "atom": "O", "proton_affinity_kj_per_mol": 877}
{"ion_formed": "C[SH+]CC=NCOC(C)=O", "atom": "S", "proton_affinity_kj_per_mol": 853}
{"ion_formed": "CSCC=NC[OH+]C(C)=O", "atom": "O", "proton_affinity_kj_per_mol": 792}

### CSCC=NCS

{"ion_formed": "CSCC=[NH+]CS", "atom": "N", "proton_affinity_kj_per_mol": 921}
{"ion_formed": "C[SH+]CC=NCS", "atom": "S", "proton_affinity_kj_per_mol": 833}
{"ion_formed": "CSCC=NC[SH2+]", "atom": "S", "proton_affinity_kj_per_mol": 795}